A distorted molecule, computed positions (Å), displacements from the relaxed shape (Å), forces (eV/Å, ±0.009) and work on the way back, half of force times distance (eV). Atoms in the order of the SMILES, hydrogens last

CC[C@H]1CCC[C@H](OOC)C1

29
positions, displacements, forces, work
C 1.29 2.64 0.55 0.00 0.00 0.00 -0.02 0.00 0.03 0.00
C 1.89 1.26 0.35 0.00 0.00 0.00 0.02 -0.01 0.01 0.00
C 0.89 0.19 -0.07 0.00 0.00 0.00 -0.02 -0.03 -0.04 0.00
C 1.60 -1.12 -0.40 0.00 0.00 0.00 0.74 0.28 -0.61 0.00
C 0.61 -2.19 -0.85 0.00 0.00 0.00 1.69 1.14 -0.31 0.00
C -0.30 -2.30 0.29 0.14 0.14 0.07 -5.88 -5.39 -2.63 0.88
C -1.15 -1.16 0.63 0.00 0.00 0.00 0.50 1.78 0.70 0.00
O -1.95 -0.79 -0.50 0.00 0.00 0.00 0.16 -0.27 -0.11 0.00
O -2.85 0.25 -0.04 0.00 0.00 0.00 0.07 -0.06 0.05 0.00
C -2.74 1.28 -0.99 0.00 0.00 0.00 0.03 -0.04 0.00 0.00
C -0.17 -0.06 1.01 0.00 0.00 0.00 -0.34 0.85 0.23 0.00
H 0.76 2.96 -0.35 0.00 0.00 0.00 0.00 0.00 -0.01 0.00
H 2.06 3.38 0.77 0.00 0.00 0.00 0.01 0.01 -0.01 0.00
H 0.58 2.65 1.38 0.00 0.00 0.00 0.01 0.00 -0.02 0.00
H 2.39 0.94 1.27 0.00 0.00 0.00 -0.01 0.00 -0.01 0.00
H 2.67 1.32 -0.42 0.00 0.00 0.00 -0.01 -0.01 0.01 0.00
H 0.38 0.53 -0.97 0.00 0.00 0.00 0.00 0.00 0.00 0.00
H 2.14 -1.47 0.49 0.00 0.00 0.00 -0.01 -0.03 -0.02 0.00
H 2.35 -0.95 -1.18 0.00 0.00 0.00 0.10 0.12 0.03 0.00
H 1.13 -3.13 -1.07 0.00 0.00 0.00 -0.14 -0.03 0.18 0.00
H 0.13 -1.87 -1.78 0.00 0.00 0.00 -0.18 -0.03 0.19 0.00
H -1.19 -3.16 -0.12 0.00 0.00 0.00 2.11 1.95 1.04 0.00
H 0.03 -2.85 1.11 0.00 0.00 0.00 1.00 -0.13 1.33 0.00
H -1.83 -1.36 1.46 0.00 0.00 0.00 0.13 -0.20 -0.06 0.00
H -3.49 2.01 -0.70 0.00 0.00 0.00 -0.01 0.01 0.02 0.00
H -1.75 1.74 -0.96 0.00 0.00 0.00 0.01 0.00 0.00 0.00
H -2.95 0.91 -1.99 0.00 0.00 0.00 -0.01 -0.01 -0.01 0.00
H -0.73 0.85 1.22 0.00 0.00 0.00 0.10 0.10 0.03 0.00
H 0.33 -0.35 1.94 0.00 0.00 0.00 -0.02 -0.02 -0.01 0.00

Sum of the work: 0.88 eV. Energy above the relaxed shape: 1.06 eV